## Isomers, calculated (isolated molecules, 298.15 K, from a machine-learned potential, ±0.011 eV)

### C12H13NO2

| isomer | relative enthalpy (eV) |
| --- | --- |
| C=CCOC(=O)/C=C/c1ccc(N)cc1 | 0.000 |
| C=CCOC(=O)/C=C\c1ccc(N)cc1 | 0.211 |

### C9H15FN2O3

| isomer | relative enthalpy (eV) |
| --- | --- |
| CCO[C@]1(C(N)=O)C[C@H]2NC[C@H](F)[C@H]2O1 | 0.000 |
| CCO[C@]1(C(N)=O)C[C@@H]2NC[C@H](F)[C@@H]2O1 | 0.012 |
| CCO[C@]1(C(N)=O)C[C@@H]2NC[C@H](F)[C@H]2O1 | 0.634 |
| CCO[C@]1(C(N)=O)C[C@H]2NC[C@@H](F)[C@@H]2O1 | 0.643 |